**Bond lengths and angles (calculated, gas phase, atoms numbered as in the SMILES, hydrogens last)**

O=C(O)CC(=O)C[C@@H](O)Br

bond: length (Å)
- O1=C2: 1.203
- C2-O3: 1.343
- C2-C4: 1.505
- C4-C5: 1.508
- C5=O6: 1.214
- C5-C7: 1.514
- C7-C8: 1.518
- C8-O9: 1.361
- C8-Br10: 2.017

angle: value (degrees)
- O1-C2-O3: 123.4
- O1-C2-C4: 125.4
- O3-C2-C4: 111.3
- C2-C4-C5: 112.2
- C4-C5-O6: 120.7
- C4-C5-C7: 118.6
- O6-C5-C7: 120.7
- C5-C7-C8: 110.8
- C7-C8-O9: 114.7
- C7-C8-Br10: 106.5
- O9-C8-Br10: 111.4

O=C(O)CC(=O)C[C@@H](O)CC(=O)O

bond: length (Å)
- O1=C2: 1.204
- C2-O3: 1.342
- C2-C4: 1.506
- C4-C5: 1.516
- C5=O6: 1.210
- C5-C7: 1.507
- C7-C8: 1.525
- C8-O9: 1.414
- C8-C10: 1.525
- C10-C11: 1.501
- C11=O12: 1.210
- C11-O13: 1.339

angle: value (degrees)
- O1-C2-O3: 123.2
- O1-C2-C4: 125.1
- O3-C2-C4: 111.7
- C2-C4-C5: 109.7
- C4-C5-O6: 120.5
- C4-C5-C7: 116.6
- O6-C5-C7: 122.8
- C5-C7-C8: 113.6
- C7-C8-O9: 110.5
- C7-C8-C10: 112.6
- O9-C8-C10: 111.4
- C8-C10-C11: 113.2
- C10-C11-O12: 125.6
- C10-C11-O13: 112.2

O=C(O)CC(=O)C[C@@H](O)CO

bond: length (Å)
- O1=C2: 1.207
- C2-O3: 1.338
- C2-C4: 1.505
- C4-C5: 1.519
- C5=O6: 1.210
- C5-C7: 1.506
- C7-C8: 1.526
- C8-O9: 1.416
- C8-C10: 1.520
- C10-O11: 1.421

angle: value (degrees)
- O1-C2-O3: 122.6
- O1-C2-C4: 125.7
- O3-C2-C4: 111.7
- C2-C4-C5: 111.1
- C4-C5-O6: 120.2
- C4-C5-C7: 117.0
- O6-C5-C7: 122.9
- C5-C7-C8: 113.9
- C7-C8-O9: 109.3
- C7-C8-C10: 112.2
- O9-C8-C10: 109.6
- C8-C10-O11: 110.3

O=C(O)CC(=O)C[C@@H](O)Cc1ccccc1

bond: length (Å)
- O1=C2: 1.200
- C2-O3: 1.331
- C2-C4: 1.524
- C4-C5: 1.511
- C5=O6: 1.223
- C5-C7: 1.511
- C7-C8: 1.535
- C8-O9: 1.411
- C8-C10: 1.537
- C10-C11: 1.500
- C11:C12: 1.396
- C12:C13: 1.392
- C13:C14: 1.390
- C14:C15: 1.392
- C15:C16: 1.390
- C16:C11: 1.396

angle: value (degrees)
- O1-C2-O3: 122.3
- O1-C2-C4: 120.5
- O3-C2-C4: 117.2
- C2-C4-C5: 118.3
- C4-C5-O6: 121.1
- C4-C5-C7: 117.1
- O6-C5-C7: 121.5
- C5-C7-C8: 116.3
- C7-C8-O9: 112.0
- C7-C8-C10: 113.0
- O9-C8-C10: 112.2
- C8-C10-C11: 113.5
- C10-C11-C12: 120.6
- C10-C11-C16: 120.7